Calculated geometry (gas phase, Å, at the energy minimum):

CP(C)/C(O)=C\C(=O)CCl, C6H10ClO2P

Rotational constants (GHz): 2.015, 0.480, 0.425

20
C6H10ClO2P
C 1.790 1.162 -0.062
P 0.940 0.042 1.122
C 2.319 -1.168 1.354
C -0.112 -0.942 -0.032
O 0.211 -2.231 -0.294
C -1.266 -0.492 -0.577
C -1.778 0.832 -0.290
O -1.156 1.681 0.334
C -3.195 1.156 -0.731
Cl -3.475 0.750 -2.443
H 2.173 0.625 -0.928
H 2.624 1.626 0.465
H 1.101 1.938 -0.378
H 3.085 -0.654 1.935
H 1.998 -2.023 1.950
H 2.791 -1.509 0.428
H 1.065 -2.434 0.096
H -1.841 -1.158 -1.205
H -3.909 0.582 -0.144
H -3.367 2.218 -0.600

CP(C)CC(=O)/C=C(/O)C(F)F, C7H11F2O2P

Rotational constants (GHz): 1.534, 0.414, 0.392

23
C7H11F2O2P
C -1.961 1.275 -0.112
P -0.643 2.510 0.235
C -0.316 2.105 1.992
C 0.847 1.729 -0.579
C 1.005 0.271 -0.268
O 1.560 -0.096 0.759
C 0.413 -0.668 -1.236
C 0.394 -2.001 -1.078
O -0.187 -2.781 -2.005
C 0.953 -2.726 0.127
F 0.030 -2.743 1.116
F 1.163 -4.032 -0.229
H -2.150 1.219 -1.183
H -2.874 1.625 0.368
H -1.730 0.278 0.264
H 0.514 2.707 2.358
H -1.204 2.368 2.567
H -0.082 1.053 2.146
H 1.709 2.272 -0.193
H 0.761 1.910 -1.650
H -0.047 -0.267 -2.129
H -0.032 -3.704 -1.774
H 1.875 -2.304 0.504

CP(C)CC(=O)/C=C(/O)C1CCC1, C10H17O2P

Rotational constants (GHz): 1.660, 0.290, 0.276

30
C10H17O2P
C 4.684 0.569 0.969
P 2.895 0.968 0.863
C 2.869 1.823 -0.760
C 2.287 -0.697 0.311
C 0.841 -0.622 -0.121
O 0.555 -0.674 -1.307
C -0.120 -0.439 0.974
C -1.466 -0.416 0.864
O -2.248 -0.216 1.954
C -2.271 -0.578 -0.370
C -3.169 0.613 -0.803
C -4.221 -0.418 -1.263
C -3.555 -1.445 -0.322
H 4.862 -0.094 1.815
H 5.245 1.487 1.138
H 5.049 0.093 0.057
H 3.398 1.254 -1.525
H 3.331 2.804 -0.655
H 1.838 1.964 -1.082
H 2.881 -1.060 -0.528
H 2.394 -1.374 1.161
H 0.313 -0.301 1.959
H -1.687 -0.069 2.720
H -1.621 -0.874 -1.185
H -2.755 1.299 -1.537
H -3.516 1.167 0.068
H -4.074 -0.688 -2.307
H -5.269 -0.182 -1.097
H -4.003 -1.419 0.669
H -3.467 -2.475 -0.659

CP(C)CC(=O)/C=C(\O)C=O, C7H11O3P

Rotational constants (GHz): 1.713, 0.513, 0.452

22
C7H11O3P
C -0.832 0.913 1.785
P -1.588 1.801 0.365
C -0.197 2.910 -0.068
C -1.451 0.533 -1.003
C -0.133 -0.162 -1.053
O 0.834 0.354 -1.634
C 0.009 -1.437 -0.369
C 1.203 -2.077 -0.364
O 2.308 -1.626 -0.946
C 1.399 -3.390 0.321
O 0.517 -3.966 0.908
H -1.441 0.052 2.060
H -0.822 1.597 2.633
H 0.189 0.581 1.593
H -0.441 3.468 -0.971
H -0.071 3.624 0.746
H 0.738 2.374 -0.229
H -2.264 -0.179 -0.865
H -1.608 1.082 -1.931
H -0.822 -1.899 0.139
H 2.052 -0.763 -1.362
H 2.422 -3.790 0.248

CP(C)CC(=O)/C=C(/O)F, C6H10FO2P

Rotational constants (GHz): 1.678, 0.727, 0.578

20
C6H10FO2P
C 1.145 0.083 2.431
P -0.175 -0.179 1.182
C -0.317 -2.005 1.273
C 0.889 -0.056 -0.340
C 0.099 -0.440 -1.562
O 0.212 -1.559 -2.035
C -0.862 0.488 -2.170
C -1.115 1.753 -1.826
O -2.013 2.523 -2.436
F -0.496 2.401 -0.844
H 2.001 -0.572 2.262
H 0.739 -0.113 3.423
H 1.478 1.120 2.403
H -0.916 -2.367 0.439
H -0.822 -2.275 2.200
H 0.658 -2.492 1.239
H 1.254 0.968 -0.399
H 1.729 -0.746 -0.259
H -1.438 0.098 -2.994
H -2.051 3.371 -1.985

CP(C)CC(=O)/C=C(\O)F, C6H10FO2P

Rotational constants (GHz): 2.178, 0.604, 0.554

20
C6H10FO2P
C -1.764 0.994 -0.448
P -1.648 0.208 1.208
C -1.821 -1.549 0.721
C 0.186 0.300 1.549
C 1.053 -0.104 0.405
O 1.271 -1.316 0.189
C 1.592 0.914 -0.453
C 2.352 0.499 -1.502
O 2.624 -0.727 -1.793
F 2.890 1.360 -2.335
H -1.123 0.524 -1.195
H -2.800 0.917 -0.777
H -1.514 2.052 -0.380
H -1.656 -2.185 1.588
H -2.845 -1.703 0.379
H -1.127 -1.841 -0.066
H 0.365 -0.373 2.388
H 0.403 1.320 1.863
H 1.422 1.963 -0.284
H 2.141 -1.254 -1.058